Geometry and vibrations of CC(C)(C)/C=N\C(=O)Cc1ccc([N+](=O)[O-])cc1, C13H16N2O3, computed (isolated molecules, Å, at the energy minimum)

Frequencies (harmonic, cm-1): 30, 37, 42, 61, 77, 86, 127, 145, 181, 219, 231, 244, 281, 304, 316, 327, 344, 348, 361, 391, 419, 427, 466, 505, 528, 537, 637, 642, 668, 692, 726, 755, 775, 803, 842, 855, 871, 884, 913, 951, 954, 962, 966, 969, 988, 999, 1036, 1055, 1065, 1119, 1134, 1166, 1199, 1225, 1231, 1244, 1247, 1311, 1316, 1336, 1348, 1386, 1400, 1407, 1421, 1444, 1447, 1469, 1486, 1490, 1493, 1512, 1514, 1525, 1536, 1586, 1649, 1654, 1746, 1761, 3029, 3032, 3041, 3055, 3066, 3107, 3110, 3112, 3115, 3118, 3127, 3139, 3185, 3196, 3234, 3234
Zero-point energy: 7.485 eV
Entropy at 298.15 K (vibrations below 60 cm^-1 counted as 60): 560.9 J/(mol K)
Rotational constants (GHz): 0.694, 0.267, 0.229

34
C13H16N2O3
O -1.588 -3.368 3.195
H -2.193 -1.522 -1.140
C -0.049 -1.619 -1.140
N -1.089 1.009 -1.807
C 1.480 1.773 -0.428
H 1.816 -2.828 1.446
H 2.061 -1.863 -0.835
H 0.028 0.263 1.351
H 0.088 4.140 -0.546
H -2.019 1.975 -0.330
H 2.244 2.097 0.281
H 0.682 1.674 2.194
O 0.553 1.166 -3.390
H 1.081 -1.237 -2.930
H 1.643 2.286 -1.373
C 1.077 -1.993 -0.406
H 0.732 3.922 1.086
C -0.075 1.341 1.484
H -2.428 -2.491 1.141
H -0.650 -1.422 -3.182
C -0.053 0.505 -2.578
N -0.457 -3.255 2.745
H 1.618 0.703 -0.586
O 0.564 -3.573 3.336
C 0.108 2.080 0.153
C 0.955 -2.534 0.868
C 0.105 -1.013 -2.506
C -0.033 3.587 0.386
H -1.056 1.541 1.917
H -1.008 3.832 0.809
C -1.315 -1.806 -0.578
C -0.315 -2.693 1.396
C -1.049 1.666 -0.725
C -1.458 -2.341 0.693